Relaxed molecules, calculated positions (Å). Atoms in the order of the SMILES, hydrogens last

COC(=O)/C(O)=C\C(=O)Cc1ccccc1:

Bonds of each atom but hydrogen, with their lengths:
C1: O2 1.436, H17 1.085, H18 1.082, H19 1.087
O2: C1 1.436, C3 1.319
C3: O2 1.319, O4 1.212, C5 1.490
O4: C3 1.212
C5: C3 1.490, O6 1.352, C7 1.338
O6: C5 1.352, H20 0.969
C7: C5 1.338, C8 1.495, H21 1.085
C8: C7 1.495, O9 1.208, C10 1.522
O9: C8 1.208
C10: C8 1.522, C11 1.507, H22 1.092, H23 1.088
C11: C10 1.507, C12 1.396, C16 1.394
C12: C11 1.396, C13 1.391, H24 1.081
C13: C12 1.391, C14 1.390, H25 1.082
C14: C13 1.390, C15 1.392, H26 1.081
C15: C14 1.392, C16 1.390, H27 1.083
C16: C11 1.394, C15 1.390, H28 1.082

Double bonds: C3=O4, C5=C7, C8=O9
Aromatic bonds: C11:C12, C11:C16, C12:C13, C13:C14, C14:C15, C15:C16

Angles: C1–O2–C3 115°, O2–C3–O4 125°, O2–C3–C5 115°, O4–C3–C5 120°, C3–C5–O6 112°, C3–C5–C7 127°, O6–C5–C7 121°, C5–C7–C8 127°, C7–C8–O9 123°, C7–C8–C10 115°, O9–C8–C10 122°, C8–C10–C11 110°, C10–C11–C12 121°, C10–C11–C16 120°, C12–C11–C16 119°, C11–C12–C13 121°, C12–C13–C14 120°, C13–C14–C15 120°, C14–C15–C16 120°, C11–C16–C15 121°

atom x y z
C1 0.726 -2.490 0.231
O2 1.109 -1.201 -0.273
C3 2.048 -0.588 0.421
O4 2.607 -1.043 1.396
C5 2.394 0.775 -0.073
O6 3.368 1.352 0.666
C7 1.813 1.434 -1.082
C8 0.721 0.943 -1.978
O9 0.918 0.173 -2.888
C10 -0.657 1.530 -1.706
C11 -1.283 0.840 -0.522
C12 -1.032 1.275 0.780
C13 -1.548 0.581 1.869
C14 -2.330 -0.551 1.670
C15 -2.594 -0.984 0.374
C16 -2.070 -0.295 -0.713
H17 1.591 -3.144 0.272
H18 -0.013 -2.859 -0.468
H19 0.297 -2.383 1.224
H20 3.598 0.705 1.349
H21 2.135 2.455 -1.256
H22 -0.558 2.599 -1.507
H23 -1.259 1.384 -2.600
H24 -0.426 2.156 0.940
H25 -1.344 0.928 2.873
H26 -2.738 -1.087 2.515
H27 -3.210 -1.859 0.210
H28 -2.265 -0.641 -1.720

COCN1C(=O)CC(=O)NC1=O:

Bonds of each atom but hydrogen, with their lengths:
C1: O2 1.418, H13 1.085, H14 1.091, H15 1.091
O2: C1 1.418, C3 1.389
C3: O2 1.389, N4 1.468, H16 1.083, H17 1.088
N4: C3 1.468, C5 1.395, C11 1.390
C5: N4 1.395, O6 1.206, C7 1.507
O6: C5 1.206
C7: C5 1.507, C8 1.501, H18 1.087, H19 1.091
C8: C7 1.501, O9 1.206, N10 1.378
O9: C8 1.206
N10: C8 1.378, C11 1.384, H20 1.009
C11: N4 1.390, N10 1.384, O12 1.208
O12: C11 1.208

Double bonds: C5=O6, C8=O9, C11=O12

Angles: C1–O2–C3 114°, O2–C3–N4 113°, C3–N4–C5 117°, C3–N4–C11 118°, C5–N4–C11 124°, N4–C5–O6 121°, N4–C5–C7 117°, O6–C5–C7 121°, C5–C7–C8 118°, C7–C8–O9 123°, C7–C8–N10 115°, O9–C8–N10 122°, C8–N10–C11 128°, N4–C11–N10 116°, N4–C11–O12 123°, N10–C11–O12 121°

atom x y z
C1 -0.968 2.647 0.076
O2 -1.276 1.803 -1.021
C3 -1.610 0.507 -0.650
N4 -0.444 -0.275 -0.221
C5 0.336 -0.865 -1.216
O6 0.026 -0.795 -2.379
C7 1.595 -1.572 -0.784
C8 1.800 -1.797 0.686
O9 2.706 -2.454 1.135
N10 0.881 -1.180 1.507
C11 -0.217 -0.421 1.143
O12 -0.931 0.072 1.983
H13 -0.857 3.648 -0.328
H14 -0.035 2.350 0.558
H15 -1.767 2.630 0.819
H16 -2.008 0.022 -1.533
H17 -2.319 0.490 0.175
H18 1.642 -2.530 -1.296
H19 2.439 -0.987 -1.153
H20 1.006 -1.293 2.502